**Isomers of C11H11N, computed (isolated molecules, 298.15 K, machine-learned potential, ±2 kJ/mol)**

isomer,ΔH relative to the lowest isomer listed (kJ/mol)
C=C[C@@H](C#N)Cc1ccccc1,96.8
C=CCCc1ccc(C#N)cc1,89.8
c1ccc2c(C3CC3)c[nH]c2c1,85.2
C=CCc1c[nH]c2ccccc12,60.2
c1ccc(Cn2cccc2)cc1,56.9
Cc1ccc(-n2cccc2)cc1,41.3
C=C(C)c1c[nH]c2ccccc12,40.0
NCc1cccc2ccccc12,0.0